# Conformers, computed (gas phase, atoms numbered as in the SMILES, hydrogens last, ±0.1 kcal/mol)

## Fc1ccc([C@H]2N[C@@H]2C2CCC2)cc1

conformer: shape, ΔE (kcal/mol)
1: C4-C5-C6-N7 167°; N7-C8-C9-C10 -167°, 0.00
2: C4-C5-C6-N7 167°; N7-C8-C9-C10 -144°, 0.42
3: C4-C5-C6-N7 -15°; N7-C8-C9-C10 -174°, 0.67
4: C4-C5-C6-N7 167°; N7-C8-C9-C10 -153°, 0.72
5: C4-C5-C6-N7 61°; N7-C8-C9-C10 -38°, 1.18

## Fc1ccc([C@H]2N[C@H]2CCl)cc1

1: C4-C5-C6-N7 13°; N7-C8-C9-Cl10 157°, 0.00
2: C4-C5-C6-N7 -175°; N7-C8-C9-Cl10 -83°, 0.61
3: C4-C5-C6-N7 34°; N7-C8-C9-Cl10 165°, 2.62
4: C4-C5-C6-N7 -154°; N7-C8-C9-Cl10 -72°, 3.38
5: C4-C5-C6-N7 39°; N7-C8-C9-Cl10 18°, 5.14